**Conformers, computed (isolated molecules, atoms numbered as in the SMILES, hydrogens last, machine-learned potential, ±0.4 kJ/mol)**

**COc1ccc([C@H](O)/C=C/C(=O)CCl)cc1**

conformer	shape	relative energy (kJ/mol)
1	C1-O2-C3-C4 -1°; C5-C6-C7-O8 -122°; C6-C7-O8-H23 44°; C6-C7-C9-C10 117°; C9-C10-C11-O12 -4°	0.0
2	C1-O2-C3-C4 179°; C5-C6-C7-O8 -122°; C6-C7-O8-H23 44°; C6-C7-C9-C10 117°; C9-C10-C11-O12 -4°	0.3
3	C1-O2-C3-C4 180°; C5-C6-C7-O8 -116°; C6-C7-O8-H23 44°; C6-C7-C9-C10 119°; C9-C10-C11-O12 -175°	2.1
4	C1-O2-C3-C4 180°; C5-C6-C7-O8 55°; C6-C7-O8-H23 48°; C6-C7-C9-C10 121°; C9-C10-C11-O12 178°	2.2
5	C1-O2-C3-C4 179°; C5-C6-C7-O8 -122°; C6-C7-O8-H23 48°; C6-C7-C9-C10 121°; C9-C10-C11-O12 177°	2.7

**COc1ccc([C@H](O)/C=C\C(=O)CCl)cc1**

conformer	shape	relative energy (kJ/mol)
1	C1-O2-C3-C4 -2°; C5-C6-C7-O8 7°; C6-C7-O8-H23 166°; C6-C7-C9-C10 -163°; C9-C10-C11-O12 -21°; hydrogen bond O8-H···O12 2.02 Å	0.0
2	C1-O2-C3-C4 -180°; C5-C6-C7-O8 -140°; C6-C7-O8-H23 54°; C6-C7-C9-C10 -97°; C9-C10-C11-O12 14°	1.7
3	C1-O2-C3-C4 -180°; C5-C6-C7-O8 -146°; C6-C7-O8-H23 55°; C6-C7-C9-C10 -97°; C9-C10-C11-O12 14°	1.8
4	C1-O2-C3-C4 -178°; C5-C6-C7-O8 34°; C6-C7-O8-H23 167°; C6-C7-C9-C10 -166°; C9-C10-C11-O12 -17°; hydrogen bond O8-H···O12 2.02 Å	2.5
5	C1-O2-C3-C4 -2°; C5-C6-C7-O8 -154°; C6-C7-O8-H23 173°; C6-C7-C9-C10 -103°; C9-C10-C11-O12 11°	5.5

**COc1ccc([C@H](O)/C=C/C(=O)N(C)C)cc1**

conformer	shape	relative energy (kJ/mol)
1	C1-O2-C3-C4 -179°; C5-C6-C7-O8 -109°; C6-C7-O8-H24 41°; C6-C7-C9-C10 119°; C9-C10-C11-O12 16°	0.0
2	C1-O2-C3-C4 -1°; C5-C6-C7-O8 -122°; C6-C7-O8-H24 47°; C6-C7-C9-C10 119°; C9-C10-C11-O12 -9°	0.3
3	C1-O2-C3-C4 180°; C5-C6-C7-O8 48°; C6-C7-O8-H24 55°; C6-C7-C9-C10 -12°; C9-C10-C11-O12 23°	3.3
4	C1-O2-C3-C4 180°; C5-C6-C7-O8 -150°; C6-C7-O8-H24 -169°; C6-C7-C9-C10 -112°; C9-C10-C11-O12 28°	6.1
5	C1-O2-C3-C4 1°; C5-C6-C7-O8 24°; C6-C7-O8-H24 -170°; C6-C7-C9-C10 -118°; C9-C10-C11-O12 -13°	6.8

**COc1ccc([C@H](O)/C=C\C(=O)N(C)C)cc1**

conformer	shape	relative energy (kJ/mol)
1	C1-O2-C3-C4 -2°; C5-C6-C7-O8 -5°; C6-C7-O8-H24 -71°; C6-C7-C9-C10 53°; C9-C10-C11-O12 56°; hydrogen bond O8-H···O12 1.90 Å	0.0
2	C1-O2-C3-C4 0°; C5-C6-C7-O8 4°; C6-C7-O8-H24 171°; C6-C7-C9-C10 -159°; C9-C10-C11-O12 -35°; hydrogen bond O8-H···O12 1.93 Å	1.4
3	C1-O2-C3-C4 -178°; C5-C6-C7-O8 33°; C6-C7-O8-H24 172°; C6-C7-C9-C10 -160°; C9-C10-C11-O12 -33°; hydrogen bond O8-H···O12 1.95 Å	3.0

**COc1ccc([C@H](O)/C=C\C(=O)P(C)C)cc1**

conformer	shape	relative energy (kJ/mol)
1	C1-O2-C3-C4 -180°; C5-C6-C7-O8 -177°; C6-C7-O8-H24 168°; C6-C7-C9-C10 -166°; C9-C10-C11-O12 -24°; hydrogen bond O8-H···O12 1.97 Å	0.0
2	C1-O2-C3-C4 0°; C5-C6-C7-O8 7°; C6-C7-O8-H24 168°; C6-C7-C9-C10 -163°; C9-C10-C11-O12 -25°; hydrogen bond O8-H···O12 1.99 Å	0.0
3	C1-O2-C3-C4 -1°; C5-C6-C7-O8 -176°; C6-C7-O8-H24 168°; C6-C7-C9-C10 -163°; C9-C10-C11-O12 -26°; hydrogen bond O8-H···O12 1.99 Å	1.2
4	C1-O2-C3-C4 -179°; C5-C6-C7-O8 35°; C6-C7-O8-H24 168°; C6-C7-C9-C10 -167°; C9-C10-C11-O12 -16°; hydrogen bond O8-H···O12 1.97 Å	4.1
5	C1-O2-C3-C4 179°; C5-C6-C7-O8 49°; C6-C7-O8-H24 55°; C6-C7-C9-C10 -76°; C9-C10-C11-O12 -22°	4.6

**COc1ccc([C@H](O)/C=C/C(=O)[Si](C)(C)C)cc1**

conformer	shape	relative energy (kJ/mol)
1	C1-O2-C3-C4 -1°; C5-C6-C7-O8 -117°; C6-C7-O8-H25 46°; C6-C7-C9-C10 121°; C9-C10-C11-O12 -176°	0.0
2	C1-O2-C3-C4 179°; C5-C6-C7-O8 58°; C6-C7-O8-H25 46°; C6-C7-C9-C10 120°; C9-C10-C11-O12 4°	3.6
3	C1-O2-C3-C4 179°; C5-C6-C7-O8 63°; C6-C7-O8-H25 45°; C6-C7-C9-C10 122°; C9-C10-C11-O12 9°	4.0
4	C1-O2-C3-C4 180°; C5-C6-C7-O8 -117°; C6-C7-O8-H25 45°; C6-C7-C9-C10 120°; C9-C10-C11-O12 5°	4.4
5	C1-O2-C3-C4 0°; C5-C6-C7-O8 -137°; C6-C7-O8-H25 55°; C6-C7-C9-C10 -14°; C9-C10-C11-O12 12°	7.3